**Reaction enthalpies from bond strengths (computed, gas phase, 298.15 K, bond dissociation enthalpies in kcal/mol, ±0.6 kcal/mol)**

O=C1OCCC1c1ccc(F)cc1 + chlorine (ClCl) -> hydrogen chloride (Cl) + O=C1OC(Cl)CC1c1ccc(F)cc1; broken H-C in O=C1OCCC1c1ccc(F)cc1 97.4, Cl-Cl in chlorine (ClCl) 57.8; formed H-Cl in hydrogen chloride (Cl) 103.0, C-Cl in O=C1OC(Cl)CC1c1ccc(F)cc1 83.7; ΔH 155.2 - 186.7 = -31.5 kcal/mol

O=C1OCCC1c1ccc([N+](=O)[O-])cc1 + chloromethane (CCl) -> CC1CCOC1=O + O=[N+]([O-])c1ccc(Cl)cc1; broken C-C in O=C1OCCC1c1ccc([N+](=O)[O-])cc1 97.4, C-Cl in chloromethane (CCl) 83.6; formed C-C in CC1CCOC1=O 85.5, C-Cl in O=[N+]([O-])c1ccc(Cl)cc1 96.7; ΔH 181.0 - 182.2 = -1.2 kcal/mol

O=CC1C(=O)OCC1c1ccco1 + chloromethane (CCl) -> methane (C) + O=CC1C(=O)OCC1c1occc1Cl; broken H-C in O=CC1C(=O)OCC1c1ccco1 120.6, C-Cl in chloromethane (CCl) 83.6; formed H-C in methane (C) 104.7, C-Cl in O=CC1C(=O)OCC1c1occc1Cl 101.4; ΔH 204.2 - 206.1 = -1.9 kcal/mol

O=CC1CCOC1=O + methane (C) -> CC1CC(C=O)C(=O)O1 + hydrogen ([H][H]); broken C-H in O=CC1CCOC1=O 97.7, C-H in methane (C) 104.7; formed C-C in CC1CC(C=O)C(=O)O1 90.7, H-H in hydrogen ([H][H]) 104.1; ΔH 202.4 - 194.8 = 7.6 kcal/mol

CC(=O)NC1(C)OCCO1 + hydrogen chloride (Cl) -> chloromethane (CCl) + CC1(NC=O)OCCO1; broken C-C in CC(=O)NC1(C)OCCO1 86.8, Cl-H in hydrogen chloride (Cl) 103.0; formed C-Cl in chloromethane (CCl) 83.6, C-H in CC1(NC=O)OCCO1 93.4; ΔH 189.8 - 177.0 = 12.8 kcal/mol

CC(=O)OC1(C)OCCO1 + chloromethane (CCl) -> methane (C) + CC(=O)OC1(C)OCC(Cl)O1; broken H-C in CC(=O)OC1(C)OCCO1 96.9, C-Cl in chloromethane (CCl) 83.6; formed H-C in methane (C) 104.7, C-Cl in CC(=O)OC1(C)OCC(Cl)O1 84.5; ΔH 180.5 - 189.2 = -8.7 kcal/mol